# Conformers of C=C[C@H]1N[C@@H]1C=C (calculated, isolated molecules, atoms numbered as in the SMILES, hydrogens last, from a machine-learned potential, ±0.1 kcal/mol)

conformer	shape	relative energy (kcal/mol)
1	C1-C2-C3-N4 9°; N4-C5-C6-C7 149°	0.00
2	C1-C2-C3-N4 8°; N4-C5-C6-C7 4°	0.25